Calculated enthalpies of homolysis (isolated molecules, 298.15 K, machine-learned potential, ±2 kJ/mol)

CCc1cc2ccc(NC(C)=O)cc2o1

bond: radicals formed, enthalpy of homolysis (kJ/mol)
C-C: methyl radical ([CH3]) + [CH2]c1cc2ccc(NC(C)=O)cc2o1, 309.7
C-N: CCc1cc2ccc([NH])cc2o1 + acetyl radical (C[C]=O), 337.7
C-H: C[CH]c1cc2ccc(NC(C)=O)cc2o1 + hydrogen atom ([H]), 351.5
C-C: CCc1cc2ccc(N[C]=O)cc2o1 + methyl radical ([CH3]), 367.1
N-H: CCc1cc2ccc([N]C(C)=O)cc2o1 + hydrogen atom ([H]), 390.8
C-H: [CH2]C(=O)Nc1ccc2cc(CC)oc2c1 + hydrogen atom ([H]), 408.4
C-H: [CH2]Cc1cc2ccc(NC(C)=O)cc2o1 + hydrogen atom ([H]), 428.1
C-N: CCc1cc2cc[c]cc2o1 + CC([NH])=O, 458.6
C-C: ethyl radical ([CH2]C) + CC(=O)Nc1ccc2c[c]oc2c1, 469.7
C-H: CCc1cc2c[c]c(NC(C)=O)cc2o1 + hydrogen atom ([H]), 474.3
C-H: CCc1cc2[c]cc(NC(C)=O)cc2o1 + hydrogen atom ([H]), 474.5
C-H: CCc1cc2ccc(NC(C)=O)[c]c2o1 + hydrogen atom ([H]), 482.6
C-H: CCc1[c]c2ccc(NC(C)=O)cc2o1 + hydrogen atom ([H]), 501.9

COC(=O)C(O)C(O)C[Si](C)(C)C

C-C: COC(=O)[CH]O + C[Si](C)(C)C[CH]O, 309.9
C-C: COC(=O)C(O)[CH]O + [CH2][Si](C)(C)C, 357.2
C-H: COC(=O)[C](O)C(O)C[Si](C)(C)C + hydrogen atom ([H]), 358.9
C-O: methyl radical ([CH3]) + C[Si](C)(C)CC(O)C(O)C([O])=O, 379.2
C-C: CO[C]=O + C[Si](C)(C)CC(O)[CH]O, 379.3
C-Si: [CH2]C(O)C(O)C(=O)OC + C[Si](C)C, 386.0
C-Si: COC(=O)C(O)C(O)C[Si](C)C + methyl radical ([CH3]), 388.5
C-O: COC(=O)[CH]C(O)C[Si](C)(C)C + hydroxyl radical ([OH]), 388.6
C-H: COC(=O)C(O)[C](O)C[Si](C)(C)C + hydrogen atom ([H]), 390.1
C-O: COC(=O)C(O)[CH]C[Si](C)(C)C + hydroxyl radical ([OH]), 402.3
C-H: COC(=O)C(O)C(O)[CH][Si](C)(C)C + hydrogen atom ([H]), 412.8
C-H: [CH2]OC(=O)C(O)C(O)C[Si](C)(C)C + hydrogen atom ([H]), 419.3
C-H: [CH2][Si](C)(C)CC(O)C(O)C(=O)OC + hydrogen atom ([H]), 424.3
C-O: methoxy radical (C[O]) + C[Si](C)(C)CC(O)C(O)[C]=O, 427.4
O-H: COC(=O)C(O)C([O])C[Si](C)(C)C + hydrogen atom ([H]), 452.6
O-H: COC(=O)C([O])C(O)C[Si](C)(C)C + hydrogen atom ([H]), 459.9

ClCC=CC=Cc1ccco1

C-Cl: chlorine atom ([Cl]) + [CH2]C=CC=Cc1ccco1, 255.4
C-H: Cl[CH]C=CC=Cc1ccco1 + hydrogen atom ([H]), 318.4
C-H: ClCC=[C]C=Cc1ccco1 + hydrogen atom ([H]), 404.9
C-C: [CH2]Cl + [CH]=CC=Cc1ccco1, 423.1
C-H: ClCC=C[C]=Cc1ccco1 + hydrogen atom ([H]), 434.8
C-H: ClCC=CC=[C]c1ccco1 + hydrogen atom ([H]), 446.3
C-H: ClC[C]=CC=Cc1ccco1 + hydrogen atom ([H]), 458.0
C-H: ClCC=CC=Cc1cc[c]o1 + hydrogen atom ([H]), 501.4
C-H: ClCC=CC=Cc1c[c]co1 + hydrogen atom ([H]), 502.2
C-H: ClCC=CC=Cc1[c]cco1 + hydrogen atom ([H]), 502.2
C-C: [CH]=CCCl + [CH]=Cc1ccco1, 502.8
C-C: [CH]=CC=CCCl + [c]1ccco1, 538.2

CC#CN(OC(C)=O)C(=O)O

N-O: CC#C[N]C(=O)O + CC([O])=O, 160.1
C-O: CC#CN([O])C(=O)O + acetyl radical (C[C]=O), 277.4
C-N: CC#C[N]OC(C)=O + O=[C]O, 293.3
C-H: [CH2]C#CN(OC(C)=O)C(=O)O + hydrogen atom ([H]), 376.8
C-C: CC#CN(O[C]=O)C(=O)O + methyl radical ([CH3]), 400.6
C-H: [CH2]C(=O)ON(C#CC)C(=O)O + hydrogen atom ([H]), 414.3
C-N: [C]#CC + CC(=O)O[N]C(=O)O, 444.9
C-O: CC#CN([C]=O)OC(C)=O + hydroxyl radical ([OH]), 450.2
O-H: CC#CN(OC(C)=O)C([O])=O + hydrogen atom ([H]), 460.9
C-C: methyl radical ([CH3]) + [C]#CN(OC(C)=O)C(=O)O, 477.2